Computed heats of reaction (gas phase, 298.15 K, from a machine-learned potential, ±0.02 eV)

reaction	heat of reaction (eV)	Gibbs energy of reaction (eV)
C#CCC=O + hydrogen peroxide, OO ⇌ carboxymethylacetylene, C#CCC(=O)O + water, O	-3.785	-3.721
C#CCC=O + hydrogen cyanide, C#N ⇌ C#CCC(O)C#N	-0.621	-0.126
C#CCC=O + chlorine, ClCl ⇌ C#CC(Cl)C=O + hydrogen chloride, Cl	-1.040	-1.019
C#CCC=O + methane, C ⇌ ethylacetylene, C#CCC + formaldehyde, C=O	0.375	0.343
C#CCC=O + water, O ⇌ C#CCC(O)O	-0.393	0.121
C#CCC=O + hydrogen, [H][H] ⇌ (2-hydroxyethyl)acetylene, C#CCCO	-0.846	-0.448
C#CCC=O + methanol, CO ⇌ C#CCC(O)OC	-0.599	-0.029
C#CCC=O + hydroxylamine, NO ⇌ C#CCC=NO + water, O	-0.584	-0.511
C#CCCC#CC(C)=O + hydrogen cyanide, C#N ⇌ C#CCCC#CC(C)(O)C#N	-0.329	0.175
C#CCCC#CC(C)=O + methanol, CO ⇌ C#CCCC#CC(C)(O)OC	-0.315	0.267
C#CCCC#CC(C)=O + hydroxylamine, NO ⇌ C#CCCC#CC(C)=NO + water, O	-0.558	-0.474
C#CCCC#CC(C)=O + chlorine, ClCl ⇌ C#CCC(Cl)C#CC(C)=O + hydrogen chloride, Cl	-1.094	-1.059
C#CCCC#CC(C)=O + hydrogen, [H][H] ⇌ C#CCCC=CC(C)=O	-1.885	-1.458
C#CCCC#CC(C)=O + hydrogen, [H][H] ⇌ C#CCCC#CC(C)O	-0.616	-0.226
C#CCCC#CC(C)=O + hydrogen, [H][H] ⇌ C=CCCC#CC(C)=O	-1.752	-1.358
C#CCCC#CC(C)=O + chlorine, ClCl ⇌ C#CCCC#CC(=O)CCl + hydrogen chloride, Cl	-1.030	-1.003
C#CCCC#CCC=C + water, O ⇌ C#CCCC#CCCCO	-0.454	0.073
C#CCCC#CCC=C + chlorine, ClCl ⇌ C#CC(Cl)CC#CCC=C + hydrogen chloride, Cl	-1.153	-1.108
C#CCCC#CCC=C + methane, C ⇌ C#CCCC#C + 1-butene, C=CCC	0.267	0.216
C#CCCC#CCC=C + hydrogen bromide, Br ⇌ C#CCCC#CCC(C)Br	-0.859	-0.377
C#CCCC#CCC=C + chlorine, ClCl ⇌ C#CCCC#CC(Cl)C=C + hydrogen chloride, Cl	-1.150	-1.102
C#CCCC#CCC=C + hydrogen chloride, Cl ⇌ C#CCCC#CCC(C)Cl	-0.791	-0.301
C#CCCC#CCC=C + water, O ⇌ C#CCCC#CCC(C)O	-0.664	-0.140
C#CCCC#CCC=C + hydrogen, [H][H] ⇌ C#CCCC=CCC=C	-1.694	-1.275
C#CCCC#CN(C)C + hydrogen, [H][H] ⇌ C=CCCC#CN(C)C	-1.727	-1.331
C#CCCC#CN(C)C + methane, C ⇌ propyne, C#CC + CCC#CN(C)C	0.102	0.052
C#CCCC#CN(C)C + chlorine, ClCl ⇌ C#CC(Cl)CC#CN(C)C + hydrogen chloride, Cl	-1.152	-1.115
C#CCCC#CN(C)C + chlorine, ClCl ⇌ C#CCC(Cl)C#CN(C)C + hydrogen chloride, Cl	-1.202	-1.170
C#CCCC#CN(C)C + hydrogen, [H][H] ⇌ C#CCCC=CN(C)C	-1.974	-1.551
C#CCCC#CN(C)C + methane, C ⇌ C#CCCC + dimethylaminoacetylene, C#CN(C)C	0.232	0.175
C#CCCC(=O)O ⇌ ethylacetylene, C#CCC + carbon dioxide, O=C=O	-0.297	-0.737
C#CCCC(=O)O + methanol, CO ⇌ C#CCCC(=O)OC + water, O	-0.213	-0.163
C#CCCC(=O)O + methylamine, CN ⇌ C#CCCC(=O)NC + water, O	-0.270	-0.233
C#CCCC(=O)O + methane, C ⇌ ethylacetylene, C#CCC + acetic acid, CC(=O)O	0.097	0.004
C#CCCC(=O)O + chlorine, ClCl ⇌ C#CC(Cl)CC(=O)O + hydrogen chloride, Cl	-1.102	-1.066
C#CCCC(=O)O + methane, C ⇌ acetylene, C#C + CCCC(=O)O	0.289	0.306
C#CCCC(=O)O + hydrogen, [H][H] ⇌ C=CCCC(=O)O	-1.742	-1.345
C#CCCC(=O)O + chlorine, ClCl ⇌ C#CCC(Cl)C(=O)O + hydrogen chloride, Cl	-1.074	-1.037
C#CCNC(C)=O + water, O ⇌ aminomethylacetylene, C#CCN + acetic acid, CC(=O)O	0.182	0.155
C#CCNC(C)=O + methane, C ⇌ acetylene, C#C + CCNC(C)=O	0.184	0.195
C#CCNC(C)=O + hydrogen, [H][H] ⇌ C=CCNC(C)=O	-1.822	-1.426
C#CCNC(C)=O + chlorine, ClCl ⇌ C#CCNC(=O)CCl + hydrogen chloride, Cl	-1.156	-1.109
C#CCNC(C)=O + chlorine, ClCl ⇌ C#CC(Cl)NC(C)=O + hydrogen chloride, Cl	-1.200	-1.164
C#CCP(C)C + methane, C ⇌ acetylene, C#C + CCP(C)C	0.388	0.378
C#CCP(C)C + chlorine, ClCl ⇌ C#CCP(C)CCl + hydrogen chloride, Cl	-1.140	-1.117
C#CCP(C)C + hydrogen, [H][H] ⇌ C=CCP(C)C	-1.703	-1.330
C#CCP(C)C + chlorine, ClCl ⇌ C#CC(Cl)P(C)C + hydrogen chloride, Cl	-1.081	-1.062
C#CCP(C)C + methane, C ⇌ propyne, C#CC + CP(C)C	0.112	0.083
C#CCS(C)(=O)=O + hydrogen, [H][H] ⇌ C=CCS(C)(=O)=O	-1.875	-1.490
C#CCS(C)(=O)=O + methane, C ⇌ propyne, C#CC + dimethyl sulfone, CS(C)(=O)=O	-0.027	-0.059
C#CCS(C)(=O)=O + chlorine, ClCl ⇌ C#CC(Cl)S(C)(=O)=O + hydrogen chloride, Cl	-0.961	-0.938
C#CCS(C)(=O)=O + methane, C ⇌ acetylene, C#C + CCS(C)(=O)=O	0.160	0.159
C#CCS(C)(=O)=O + chlorine, ClCl ⇌ C#CCS(=O)(=O)CCl + hydrogen chloride, Cl	-0.996	-0.967
C#CCS(C)=O + methane, C ⇌ acetylene, C#C + CCS(C)=O	0.238	0.238
C#CCS(C)=O + methane, C ⇌ propyne, C#CC + dimethyl sulfoxide, CS(C)=O	0.054	0.005
C#CCS(C)=O + hydrogen, [H][H] ⇌ C=CCS(C)=O	-1.789	-1.408
C#CCS(C)=O + chlorine, ClCl ⇌ C#CC(Cl)S(C)=O + hydrogen chloride, Cl	-1.030	-1.007
C#CCS(C)=O + chlorine, ClCl ⇌ C#CCS(=O)CCl + hydrogen chloride, Cl	-1.058	-1.030
C#CC[Si](C)(C)C + methane, C ⇌ acetylene, C#C + CC[Si](C)(C)C	0.462	0.455
C#CC[Si](C)(C)C + chlorine, ClCl ⇌ C#CC[Si](C)(C)CCl + hydrogen chloride, Cl	-1.109	-1.080
C#CC[Si](C)(C)C + chlorine, ClCl ⇌ C#CC(Cl)[Si](C)(C)C + hydrogen chloride, Cl	-1.093	-1.068
C#CC[Si](C)(C)C + hydrogen, [H][H] ⇌ C=CC[Si](C)(C)C	-1.668	-1.287
C#CC[Si](C)(C)C + methane, C ⇌ propyne, C#CC + C[Si](C)(C)C	0.107	0.120
2-propargylthiophene, C#CCc1cccs1 + chlorine, ClCl ⇌ C#CCc1cc(Cl)cs1 + hydrogen chloride, Cl	-1.203	-1.180
2-propargylthiophene, C#CCc1cccs1 + nitric acid, O[N+](=O)[O-] ⇌ C#CCc1cc([N+](=O)[O-])cs1 + water, O	-1.268	-1.207
2-propargylthiophene, C#CCc1cccs1 + chlorine, ClCl ⇌ C#CCc1sccc1Cl + hydrogen chloride, Cl	-1.219	-1.196
2-propargylthiophene, C#CCc1cccs1 + methane, C ⇌ acetylene, C#C + 2-ethylthiophene, CCc1cccs1	0.216	0.212
2-propargylthiophene, C#CCc1cccs1 + nitric acid, O[N+](=O)[O-] ⇌ C#CCc1sccc1[N+](=O)[O-] + water, O	-1.223	-1.153
2-propargylthiophene, C#CCc1cccs1 + chlorine, ClCl ⇌ C#CC(Cl)c1cccs1 + hydrogen chloride, Cl	-1.109	-1.082
2-propargylthiophene, C#CCc1cccs1 + methane, C ⇌ propyne, C#CC + 2-methylthiophene, Cc1cccs1	-0.006	-0.072
2-propargylthiophene, C#CCc1cccs1 + hydrogen, [H][H] ⇌ 2-allylthiophene, C=CCc1cccs1	-1.815	-1.433
C=C(C)CC#CBr + chlorine, ClCl ⇌ C=C(CCl)CC#CBr + hydrogen chloride, Cl	-1.181	-1.147
C=C(C)CC#CBr + hydrogen bromide, Br ⇌ CC(C)(Br)CC#CBr	-0.849	-0.355
C=C(C)CC#CBr + hydrogen chloride, Cl ⇌ CC(C)(Cl)CC#CBr	-0.786	-0.298
C=C(C)CC#CBr + bromine, BrBr ⇌ CC(Br)(CBr)CC#CBr	-1.275	-0.736
C=C(C)CC#CBr + methane, C ⇌ bromoacetylene, C#CBr + C=C(C)CC	0.308	0.296
C=C(C)CC#CBr + water, O ⇌ CC(CO)CC#CBr	-0.336	0.153
C=C(C)CC#CBr + hydrogen, [H][H] ⇌ C=C(C)CC=CBr	-2.079	-1.674
C=C(C)CC#CBr + hydrogen chloride, Cl ⇌ C=C(C)CC#CCl + hydrogen bromide, Br	0.077	0.077